Isomers (computed, gas phase, 298.15 K):

C6H3N3O2 (±0.5 kcal/mol):

{"isomer": "N#Cc1cnc(C(=O)O)nc1", "relative_enthalpy_kcal_per_mol": 1.4}
{"isomer": "N#Cc1ncc(C(=O)O)cn1", "relative_enthalpy_kcal_per_mol": 0.0}
{"isomer": "C#Cc1ncc([N+](=O)[O-])cn1", "relative_enthalpy_kcal_per_mol": 109.8}
{"isomer": "C#Cc1nccc([N+](=O)[O-])n1", "relative_enthalpy_kcal_per_mol": 109.5}
{"isomer": "C#Cc1cnc([N+](=O)[O-])nc1", "relative_enthalpy_kcal_per_mol": 109.7}

C12H15N3O4S (±0.9 kcal/mol):

{"isomer": "O=C(O[C@H]1CO[C@H]2CC[C@@H](/C=N\\O)[C@@H]2C1)c1cnsn1", "relative_enthalpy_kcal_per_mol": 5.7}
{"isomer": "COc1ccccc1O[C@H](C)NS(=O)(=O)c1ccn[nH]1", "relative_enthalpy_kcal_per_mol": 0.0}

C12H9ClS (±0.2 kcal/mol):

{"isomer": "Cl/C=C/c1cccc(-c2cccs2)c1", "relative_enthalpy_kcal_per_mol": 0.0}
{"isomer": "Cl/C=C\\c1cccc(-c2cccs2)c1", "relative_enthalpy_kcal_per_mol": 0.4}

C13H15NO2 (±0.3 kcal/mol):

{"isomer": "CC(=O)[C@H]1CC[C@@H](c2ccc(N)cc2)C1=O", "relative_enthalpy_kcal_per_mol": 0.0}
{"isomer": "CC(=O)[C@H]1CC[C@H](c2ccc(N)cc2)C1=O", "relative_enthalpy_kcal_per_mol": 0.5}

C8H13NO2 (±0.2 kcal/mol):

{"isomer": "C=CO[C@H](C)/C=C\\NC(C)=O", "relative_enthalpy_kcal_per_mol": 0.0}
{"isomer": "C=CO[C@H](C)/C=C/NC(C)=O", "relative_enthalpy_kcal_per_mol": 1.8}

C9H16S2 (±0.2 kcal/mol):

{"isomer": "C1CC[C@H]2SCC[C@@H]2CSC1", "relative_enthalpy_kcal_per_mol": 0.0}
{"isomer": "C1CC[C@H]2SCC[C@H]2CSC1", "relative_enthalpy_kcal_per_mol": 3.1}

C8H12BBrN6O3 (±0.3 kcal/mol):

{"isomer": "CC(=O)N[C@H]1[C@H](Br)C[C@@]1(/N=C\\n1ncnn1)B(O)O", "relative_enthalpy_kcal_per_mol": 3.1}
{"isomer": "CC(=O)N[C@H]1[C@@H](Br)C[C@]1(/N=C/n1ncnn1)B(O)O", "relative_enthalpy_kcal_per_mol": 0.0}
{"isomer": "CC(=O)N[C@H]1[C@H](Br)C[C@]1(/N=C/n1ncnn1)B(O)O", "relative_enthalpy_kcal_per_mol": 6.1}

C7H8O4S (±0.2 kcal/mol):

{"isomer": "C#C[C@H]1COC(=O)[C@H]1S(C)(=O)=O", "relative_enthalpy_kcal_per_mol": 3.0}
{"isomer": "C#C[C@H]1COC(=O)[C@@H]1S(C)(=O)=O", "relative_enthalpy_kcal_per_mol": 0.0}